Calculated conformers of O=C(C[N+](=O)[O-])NCC(F)(F)F (isolated molecules, atoms numbered as in the SMILES, hydrogens last, machine-learned potential, ±0.004 eV):

conformer: shape, relative energy (eV)
1: O1-C2-C3-N4 148°; C2-C3-N4-O5 65°; O1-C2-N7-C8 2°; C2-N7-C8-C9 104°; N7-C8-C9-F10 179°; hydrogen bond N7-H···O5 2.04 Å, 0.000
2: O1-C2-C3-N4 -151°; C2-C3-N4-O5 119°; O1-C2-N7-C8 3°; C2-N7-C8-C9 110°; N7-C8-C9-F10 178°; hydrogen bond N7-H···O6 2.02 Å, 0.010